Reaction enthalpies from bond strengths (calculated, gas phase, 298.15 K, bond dissociation enthalpies in kJ/mol, from a machine-learned potential, ±2 kJ/mol)

CS(=O)(=O)CC=CF + Cl → CS(=O)(=O)C(Cl)C=CF + [H][H]: ΔH 87 kJ/mol
  broken: C-H in CS(=O)(=O)CC=CF 368, Cl-H in Cl 431
  formed: C-Cl in CS(=O)(=O)C(Cl)C=CF 277, H-H in [H][H] 435